Vibrations (calculated, gas phase, harmonic)

**COC(=O)NC(=O)NC(C)=O, C5H8N2O4**

Vibrational wavenumbers, cm⁻¹: 46, 69, 98, 119, 135, 142, 185, 200, 240, 284, 378, 406, 455, 546, 578, 615, 707, 762, 764, 781, 815, 853, 992, 1027, 1052, 1067, 1133, 1190, 1227, 1254, 1266, 1309, 1418, 1461, 1471, 1482, 1499, 1509, 1526, 1565, 1781, 1796, 1808, 3071, 3074, 3148, 3161, 3180, 3191, 3487, 3634
Zero-point energy: 91.4 kcal/mol
Entropy at 298.15 K (vibrations below 60 cm^-1 counted as 60): 445.9 J/(mol K)
Rotational constants (GHz): 2.586, 0.564, 0.465

**COCCC(O)(O)CCl, C5H11ClO3**

Vibrational wavenumbers, cm⁻¹: 47, 87, 103, 147, 188, 224, 254, 290, 292, 331, 378, 434, 477, 532, 619, 644, 756, 822, 849, 902, 970, 1003, 1070, 1082, 1121, 1147, 1162, 1186, 1210, 1233, 1283, 1294, 1317, 1364, 1397, 1429, 1469, 1480, 1485, 1494, 1501, 1512, 1530, 3006, 3011, 3057, 3068, 3071, 3094, 3122, 3146, 3162, 3679, 3822
Zero-point energy: 104.9 kcal/mol
Entropy at 298.15 K (vibrations below 60 cm^-1 counted as 60): 422.0 J/(mol K)
Rotational constants (GHz): 3.190, 0.654, 0.617

**CS(=O)(=O)CCCC(F)F, C5H10F2O2S**

Vibrational wavenumbers, cm⁻¹: 39, 62, 77, 142, 161, 204, 229, 269, 314, 363, 378, 446, 492, 499, 565, 572, 686, 762, 786, 892, 911, 961, 979, 999, 1068, 1101, 1118, 1154, 1178, 1188, 1226, 1302, 1331, 1354, 1370, 1379, 1392, 1417, 1455, 1461, 1464, 1469, 1488, 1496, 3061, 3064, 3068, 3072, 3113, 3119, 3128, 3134, 3167, 3176
Zero-point energy: 99.1 kcal/mol
Entropy at 298.15 K (vibrations below 60 cm^-1 counted as 60): 435.3 J/(mol K)
Rotational constants (GHz): 2.234, 0.613, 0.595

**O=C(Nc1ccc2ccccc2c1)[C@H]1C[C@H]2CC[C@H](F)[C@H]2C1, C19H20FNO**

Vibrational wavenumbers, cm⁻¹: 13, 26, 37, 53, 84, 109, 136, 166, 175, 181, 210, 247, 289, 318, 329, 374, 378, 406, 420, 435, 478, 478, 522, 533, 547, 560, 595, 627, 651, 668, 711, 738, 754, 760, 777, 779, 790, 818, 821, 862, 872, 894, 908, 913, 921, 938, 946, 959, 961, 977, 980, 997, 1002, 1014, 1027, 1039, 1050, 1060, 1066, 1103, 1129, 1145, 1152, 1159, 1172, 1181, 1208, 1219, 1224, 1230, 1240, 1263, 1273, 1278, 1289, 1309, 1314, 1324, 1332, 1340, 1345, 1357, 1375, 1383, 1394, 1398, 1416, 1429, 1468, 1481, 1495, 1502, 1509, 1511, 1537, 1578, 1628, 1650, 1681, 1748, 3025, 3041, 3046, 3050, 3060, 3072, 3085, 3090, 3102, 3109, 3110, 3123, 3163, 3174, 3178, 3187, 3193, 3206, 3241, 3638
Zero-point energy: 221.6 kcal/mol
Entropy at 298.15 K (vibrations below 60 cm^-1 counted as 60): 569.4 J/(mol K)
Rotational constants (GHz): 1.043, 0.093, 0.089

**C/C=C/[C@H]1CCC[C@H](N(C)c2cc(SC)ccc2NC(C)=O)C1, C19H28N2OS**

Vibrational wavenumbers, cm⁻¹: 9, 17, 26, 33, 45, 50, 61, 79, 104, 116, 117, 143, 161, 165, 193, 203, 226, 232, 246, 253, 258, 275, 282, 301, 305, 346, 367, 387, 403, 436, 450, 464, 480, 495, 503, 543, 593, 604, 612, 620, 665, 702, 722, 750, 758, 802, 808, 828, 836, 849, 865, 884, 890, 911, 927, 942, 969, 972, 975, 983, 992, 994, 1010, 1022, 1042, 1057, 1061, 1070, 1076, 1106, 1111, 1119, 1130, 1144, 1151, 1164, 1192, 1208, 1220, 1249, 1257, 1259, 1285, 1291, 1303, 1310, 1324, 1335, 1336, 1350, 1358, 1369, 1374, 1377, 1384, 1405, 1405, 1420, 1421, 1441, 1459, 1476, 1479, 1488, 1488, 1489, 1491, 1495, 1500, 1500, 1501, 1506, 1513, 1528, 1559, 1624, 1644, 1720, 1745, 3003, 3016, 3019, 3023, 3031, 3032, 3040, 3046, 3056, 3058, 3075, 3079, 3083, 3086, 3089, 3093, 3114, 3128, 3128, 3135, 3136, 3139, 3148, 3148, 3195, 3212, 3246, 3576
Zero-point energy: 276.9 kcal/mol
Entropy at 298.15 K (vibrations below 60 cm^-1 counted as 60): 698.6 J/(mol K)
Rotational constants (GHz): 0.257, 0.178, 0.112